Reaction thermochemistry, calculated (isolated molecules, 298.15 K, from a machine-learned potential, ±3 kJ/mol)

reaction: heat of reaction (kJ/mol)
NC(=O)c1nc(O)cs1 + water (O) ⇌ ammonia (N) + O=C(O)c1nc(O)cs1: 21
NC(=O)c1nc(O)cs1 + methane (C) ⇌ Cc1nc(O)cs1 + formamide (NC=O): 37
NC(=O)c1nc(O)cs1 + nitric acid (O[N+](=O)[O-]) ⇌ NC(=O)c1nc(O)c([N+](=O)[O-])s1 + water (O): -116
NC(=O)c1nc(O)cs1 + chlorine (ClCl) ⇌ NC(=O)c1nc(O)c(Cl)s1 + hydrogen chloride (Cl): -97
NCCOc1cccc(C=O)c1 + hydrogen cyanide (C#N) ⇌ N#CC(O)c1cccc(OCCN)c1: -33
NCCOc1cccc(C=O)c1 + chlorine (ClCl) ⇌ NCCOc1cccc(C=O)c1Cl + hydrogen chloride (Cl): -106
NCCOc1cccc(C=O)c1 + hydrogen peroxide (OO) ⇌ NCCOc1cccc(C(=O)O)c1 + water (O): -363
NCCOc1cccc(C=O)c1 + chlorine (ClCl) ⇌ NCC(Cl)Oc1cccc(C=O)c1 + hydrogen chloride (Cl): -135
NCCOc1cccc(C=O)c1 + hydroxylamine (NO) ⇌ NCCOc1cccc(C=NO)c1 + water (O): -49
NCCOc1cccc(C=O)c1 + nitric acid (O[N+](=O)[O-]) ⇌ NCCOc1cc(C=O)ccc1[N+](=O)[O-] + water (O): -102
NCCOc1cccc(C=O)c1 + methane (C) ⇌ ethylamine (CCN) + COc1cccc(C=O)c1: 26
NCCOc1cccc(C=O)c1 + water (O) ⇌ NCCOc1cccc(C(O)O)c1: -11
O=C(O)CC(=O)C(=O)CF + chlorine (ClCl) ⇌ O=C(O)CC(=O)C(=O)C(F)Cl + hydrogen chloride (Cl): -111
O=C(O)CC(=O)C(=O)CF + methylamine (CN) ⇌ CN=C(CF)C(=O)CC(=O)O + water (O): -24
O=C(O)CC(=O)C(=O)CF ⇌ CC(=O)C(=O)CF + carbon dioxide (O=C=O): -40
O=C(O)CC(=O)C(=O)CF + methylamine (CN) ⇌ CN=C(CC(=O)O)C(=O)CF + water (O): -27
O=C(O)CC(=O)C(=O)CF + water (O) ⇌ O=C(O)CC(O)(O)C(=O)CF: -46
O=C(O)CC(=O)C(=O)CF + hydrogen ([H][H]) ⇌ O=C(O)CC(O)C(=O)CF: -96
O=C(O)CC(=O)C(=O)CF + methanol (CO) ⇌ COC(O)(CF)C(=O)CC(=O)O: -57
O=C(O)CC(=O)C(=O)CF + hydrogen cyanide (C#N) ⇌ N#CC(O)(CC(=O)O)C(=O)CF: -51